Reaction thermochemistry (computed, gas phase, 298.15 K, ±2 to 4 kJ/mol)

reaction: type, heat of reaction (kJ/mol), Gibbs energy of reaction (kJ/mol), log10 K
CC(=O)Oc1cc(S(C)(=O)=O)cc(N(C)C)n1 + ClCl (chlorine) → CC(=O)Oc1cc(S(C)(=O)=O)cc(N(C)CCl)n1 + Cl (hydrogen chloride): chlorination of a saturated carbon, -134, -127, 22.2
O=CC=CC=Cc1ccc(F)cc1 + C (methane) → C=O (formaldehyde) + CC=CC=Cc1ccc(F)cc1: exchange of groups with methane, 55, 49, -8.6
C=Cc1cc(-c2ccccc2)ccc1C(=O)O + C=CC=C (1,3-butadiene) → O=C(O)c1ccc(-c2ccccc2)cc1C1CC=CCC1: Diels-Alder reaction with 1,3-butadiene, -159, -96, 16.7
c1cc(CCCC2CCCN2)ncn1 + O[N+](=O)[O-] (nitric acid) → O=[N+]([O-])c1cncnc1CCCC1CCCN1 + O (water): nitration of the aromatic ring with nitric acid, -108, -94, 16.5
COOCCCCl + [H][H] (hydrogen) → CO (methanol) + OCCCCl: reduction of the peroxide with hydrogen, -281, -296, 51.8
COc1ccsn1 + O[N+](=O)[O-] (nitric acid) → COc1nscc1[N+](=O)[O-] + O (water): nitration of the aromatic ring with nitric acid, -97, -92, 16.1
OC(CBr)CC(F)(F)F + N (ammonia) → NCC(O)CC(F)(F)F + Br (hydrogen bromide): exchange of bromine for amino, 13, 16, -2.8
COC(=O)c1cnccc1C(C)C + ClCl (chlorine) → COC(=O)c1c(C(C)C)ccnc1Cl + Cl (hydrogen chloride): chlorination of the aromatic ring, -117, -117, 20.5
CC(=O)CCOC(=N)C[SiH3] + ClCl (chlorine) → CC(=O)CCOC(=N)C([SiH3])Cl + Cl (hydrogen chloride): chlorination of a saturated carbon, -111, -106, 18.5
O=CCN=CCCO → C=CC=NCC=O + O (water): loss of water, 34, -13, 2.3
CC(=O)NCO[SiH2]c1ccco1 + O[N+](=O)[O-] (nitric acid) → CC(=O)NCO[SiH2]c1cc([N+](=O)[O-])co1 + O (water): nitration of the aromatic ring with nitric acid, -114, -107, 18.7
C#Cc1cccc2cc(C(=O)OC)[nH]c12 + [H][H] (hydrogen) → C=Cc1cccc2cc(C(=O)OC)[nH]c12: hydrogenation of the C#C bond to C=C, -166, -128, 22.4